A distorted molecule: calculated positions (Å) and forces (meV/Å, ±9); atoms in the order of the SMILES, hydrogens last

C[Si](C)(C)c1ccc(CCl)cc1

Energy above the relaxed shape: 3322 meV

27
positions, forces
C -3.100 0.684 0.146 5448 91 -4122
Si -1.347 0.602 1.053 -365 3314 -1619
C -0.960 2.503 1.531 1104 -1246 -718
C -1.569 -0.217 2.619 2197 -287 358
C 0.132 -0.130 -0.063 -7919 2880 2570
C 1.300 -0.056 0.548 3260 -1693 -1863
C 2.295 -0.582 -0.280 995 -227 -1353
C 2.156 -1.036 -1.636 -4554 1392 5067
C 3.237 -1.611 -2.343 -2797 -4416 -2190
Cl 3.965 -0.512 -3.307 2433 2903 -2630
C 0.774 -1.037 -2.011 2008 -580 -2958
C -0.273 -0.515 -1.345 2489 -6 2223
H -3.770 1.132 0.750 -2528 990 1785
H -3.212 -0.328 -0.213 -1042 -302 147
H -2.917 1.334 -0.864 -596 -1316 2394
H -0.824 2.983 0.541 -27 128 592
H -1.825 2.974 2.045 803 -319 -92
H 0.054 2.575 2.085 -1830 93 -622
H -0.584 -0.183 3.126 -589 -344 -17
H -1.817 -1.190 2.328 -348 -1907 267
H -2.300 0.194 3.238 -1196 709 920
H 1.638 0.217 1.534 -848 255 221
H 3.216 -0.644 0.208 1889 -191 167
H 3.878 -2.138 -1.748 1997 -793 1840
H 2.832 -2.476 -3.014 434 1469 891
H 0.514 -1.398 -2.971 241 -610 -1212
H -1.258 -0.481 -1.731 -660 13 -44